## Reaction enthalpies from bond strengths (calculated, gas phase, 298.15 K, bond dissociation enthalpies in kJ/mol, from a machine-learned potential, ±2 kJ/mol)

C=CC(C)CCC(C)=O + water, O -> CC(=O)CO + C=CC(C)C; broken C-C in C=CC(C)CCC(C)=O 356.5, O-H in water, O 496.4; formed C-O in CC(=O)CO 378.1, C-H in C=CC(C)C 426.3; ΔH 852.9 - 804.4 = 48.5 kJ/mol